Computed torsional energies (isolated molecules, the rest relaxed at each angle, atoms numbered as in the SMILES, hydrogens last, from a machine-learned potential, ±0.1 kcal/mol):

[O-][N+]#CCO:

C3-C4-O5-H8 angle (degrees)	energy (kcal/mol)
-120	1.7
-60	0.0
0	1.4
60	0.0
120	1.7
180	1.5

C[S@@](=O)CC#N:

C1-S2-C4-C5 angle (degrees)	energy (kcal/mol)
-120	5.7
-60	0.9
0	3.0
60	0.0
120	3.7
180	2.2

N#CCc1cccc2ccccc12:

C2-C3-C4-C5 angle (degrees)	energy (kcal/mol)
-120	0.6
-60	2.5
0	0.0
60	2.5
120	0.6
180	6.0